## Conformers of COC(=O)[C@](Cc1cccc(CN)c1)(Cc1nccs1)SC, calculated (isolated molecules, atoms numbered as in the SMILES, hydrogens last, ±0.4 kJ/mol)

conformer,shape,relative energy (kJ/mol)
1,C1-O2-C3-O4 -2°; O2-C3-C5-C6 -55°; C3-C5-C6-C7 -58°; C5-C6-C7-C8 -94°; C10-C11-C12-N13 126°,0.0
2,C1-O2-C3-O4 -2°; O2-C3-C5-C6 -44°; C3-C5-C6-C7 -60°; C5-C6-C7-C8 90°; C10-C11-C12-N13 126°,3.1
3,C1-O2-C3-O4 8°; O2-C3-C5-C6 167°; C3-C5-C6-C7 -73°; C5-C6-C7-C8 90°; C10-C11-C12-N13 -44°,9.1
4,C1-O2-C3-O4 2°; O2-C3-C5-C6 69°; C3-C5-C6-C7 45°; C5-C6-C7-C8 -96°; C10-C11-C12-N13 46°,12.0
5,C1-O2-C3-O4 -4°; O2-C3-C5-C6 -98°; C3-C5-C6-C7 50°; C5-C6-C7-C8 -90°; C10-C11-C12-N13 154°,15.7